# Conformers (computed, isolated molecules, atoms numbered as in the SMILES, hydrogens last, machine-learned potential, ±0.1 kcal/mol)

## C#CC[C@@H](/C=C/C#N)OC=C

conformer: shape, relative energy (kcal/mol)
1: C2-C3-C4-C5 68°; C3-C4-C5-C6 123°; C3-C4-O9-C10 80°; C4-O9-C10-C11 0°, 0.00
2: C2-C3-C4-C5 62°; C3-C4-C5-C6 115°; C3-C4-O9-C10 156°; C4-O9-C10-C11 8°, 0.03
3: C2-C3-C4-C5 66°; C3-C4-C5-C6 -97°; C3-C4-O9-C10 166°; C4-O9-C10-C11 0°, 0.72
4: C2-C3-C4-C5 -60°; C3-C4-C5-C6 112°; C3-C4-O9-C10 157°; C4-O9-C10-C11 7°, 1.21
5: C2-C3-C4-C5 -58°; C3-C4-C5-C6 122°; C3-C4-O9-C10 79°; C4-O9-C10-C11 2°, 1.39

## C#CC[C@@H](/C=C\C#N)OC=C

1: C2-C3-C4-C5 64°; C3-C4-C5-C6 -108°; C3-C4-O9-C10 163°; C4-O9-C10-C11 -2°, 0.00
2: C2-C3-C4-C5 -55°; C3-C4-C5-C6 -106°; C3-C4-O9-C10 163°; C4-O9-C10-C11 -2°, 0.46
3: C2-C3-C4-C5 177°; C3-C4-C5-C6 -108°; C3-C4-O9-C10 162°; C4-O9-C10-C11 0°, 0.97
4: C2-C3-C4-C5 59°; C3-C4-C5-C6 102°; C3-C4-O9-C10 162°; C4-O9-C10-C11 1°, 1.73
5: C2-C3-C4-C5 66°; C3-C4-C5-C6 -106°; C3-C4-O9-C10 78°; C4-O9-C10-C11 -159°, 2.10

## C#CC[C@@H](/C=C/C(N)=O)OC=C

1: C2-C3-C4-C5 62°; C3-C4-C5-C6 114°; C5-C6-C7-N8 179°; C6-C7-N8-H19 -180°; C3-C4-O10-C11 157°, 0.00
2: C2-C3-C4-C5 69°; C3-C4-C5-C6 123°; C5-C6-C7-N8 178°; C6-C7-N8-H19 -3°; C3-C4-O10-C11 80°, 0.10
3: C2-C3-C4-C5 68°; C3-C4-C5-C6 -95°; C5-C6-C7-N8 -180°; C6-C7-N8-H19 5°; C3-C4-O10-C11 167°, 0.67
4: C2-C3-C4-C5 -62°; C3-C4-C5-C6 111°; C5-C6-C7-N8 178°; C6-C7-N8-H19 -178°; C3-C4-O10-C11 157°, 0.88
5: C2-C3-C4-C5 -59°; C3-C4-C5-C6 121°; C5-C6-C7-N8 178°; C6-C7-N8-H19 -7°; C3-C4-O10-C11 78°, 1.24

## C#CC[C@@H](/C=C/F)OC=C

1: C2-C3-C4-C5 67°; C3-C4-C5-C6 124°; C3-C4-O8-C9 80°; C4-O8-C9-C10 0°, 0.00
2: C2-C3-C4-C5 61°; C3-C4-C5-C6 115°; C3-C4-O8-C9 155°; C4-O8-C9-C10 8°, 0.07
3: C2-C3-C4-C5 71°; C3-C4-C5-C6 -116°; C3-C4-O8-C9 80°; C4-O8-C9-C10 0°, 0.16
4: C2-C3-C4-C5 171°; C3-C4-C5-C6 113°; C3-C4-O8-C9 155°; C4-O8-C9-C10 9°, 0.70
5: C2-C3-C4-C5 175°; C3-C4-C5-C6 -117°; C3-C4-O8-C9 159°; C4-O8-C9-C10 0°, 0.77

19
C#CC[C@@H](/C=C/F)OC=C conformer 1, 0.00 kcal/mol
C -3.257 0.868 0.312
C -2.103 0.725 0.629
C -0.695 0.529 0.957
C 0.104 0.051 -0.266
C 0.184 1.117 -1.310
C 1.327 1.571 -1.796
F 1.344 2.540 -2.725
O 1.422 -0.290 0.132
C 1.604 -1.503 0.713
C 0.698 -2.447 0.971
H -4.277 1.002 0.050
H -0.256 1.462 1.311
H -0.601 -0.208 1.753
H -0.386 -0.830 -0.690
H -0.752 1.530 -1.661
H 2.313 1.235 -1.519
H 2.646 -1.636 0.962
H 1.039 -3.362 1.428
H -0.353 -2.354 0.749

19
C#CC[C@@H](/C=C/F)OC=C conformer 2, 0.07 kcal/mol
C 2.312 1.126 2.632
C 2.084 0.802 1.494
C 1.773 0.388 0.129
C 0.342 -0.138 0.004
C -0.665 0.914 0.360
C -1.527 1.411 -0.511
F -2.392 2.375 -0.157
O 0.226 -0.580 -1.341
C -0.698 -1.540 -1.610
C -1.633 -2.031 -0.799
H 2.529 1.417 3.629
H 2.457 -0.401 -0.183
H 1.896 1.227 -0.556
H 0.229 -0.998 0.671
H -0.648 1.291 1.374
H -1.633 1.110 -1.541
H -0.583 -1.886 -2.628
H -1.791 -1.678 0.208
H -2.277 -2.809 -1.175

19
C#CC[C@@H](/C=C/F)OC=C conformer 3, 0.16 kcal/mol
C -1.006 -1.528 2.598
C -0.842 -1.380 1.413
C -0.624 -1.149 -0.010
C 0.344 0.018 -0.249
C 1.743 -0.332 0.124
C 2.365 0.288 1.113
F 3.610 -0.039 1.480
O 0.356 0.338 -1.639
C -0.666 1.094 -2.110
C -1.708 1.593 -1.444
H -1.155 -1.679 3.638
H -0.212 -2.044 -0.479
H -1.573 -0.931 -0.498
H 0.018 0.889 0.324
H 2.237 -1.125 -0.422
H 1.951 1.087 1.711
H -0.534 1.270 -3.167
H -2.415 2.196 -1.992
H -1.889 1.436 -0.393

19
C#CC[C@@H](/C=C/F)OC=C conformer 4, 0.70 kcal/mol
C 0.636 -0.971 -3.442
C 0.770 -0.201 -2.525
C 0.937 0.710 -1.397
C 0.419 0.118 -0.087
C 0.810 0.984 1.074
C -0.067 1.661 1.795
F 0.326 2.443 2.812
O -0.987 0.005 -0.234
C -1.627 -0.926 0.520
C -1.132 -1.660 1.515
H 0.514 -1.642 -4.255
H 0.401 1.642 -1.582
H 1.992 0.959 -1.278
H 0.843 -0.883 0.038
H 1.864 1.062 1.308
H -1.137 1.651 1.661
H -2.657 -1.010 0.203
H -0.119 -1.572 1.873
H -1.785 -2.369 1.999